# Computed bond lengths and angles (gas phase, atoms numbered as in the SMILES, hydrogens last)

## C=Cc1cccnc1-c1ccc(OC)cc1

bond: length (Å)
C1=C2: 1.336
C2-C3: 1.471
C3:C4: 1.396
C4:C5: 1.384
C5:C6: 1.389
C6:N7: 1.330
N7:C8: 1.342
C8-C9: 1.480
C9:C10: 1.390
C10:C11: 1.395
C11:C12: 1.391
C12-O13: 1.358
O13-C14: 1.414
C12:C15: 1.398
C15:C16: 1.380
C8:C3: 1.409
C16:C9: 1.401
C1-H17: 1.082
C1-H18: 1.080
C2-H19: 1.083
C4-H20: 1.081
C5-H21: 1.080
C6-H22: 1.083
C10-H23: 1.081
C11-H24: 1.079
C14-H25: 1.085
C14-H26: 1.091
C14-H27: 1.091
C15-H28: 1.080
C16-H29: 1.080

angle: value (degrees)
C1-C2-C3: 124.5
C2-C3-C4: 120.2
C2-C3-C8: 122.3
C4-C3-C8: 117.4
C3-C4-C5: 120.1
C4-C5-C6: 118.0
C5-C6-N7: 123.4
C6-N7-C8: 118.7
N7-C8-C9: 114.8
N7-C8-C3: 122.4
C9-C8-C3: 122.8
C8-C9-C10: 122.3
C8-C9-C16: 119.3
C10-C9-C16: 118.3

## C=Cc1cccnc1C

bond: length (Å)
C1=C2: 1.336
C2-C3: 1.470
C3:C4: 1.393
C4:C5: 1.386
C5:C6: 1.387
C6:N7: 1.335
N7:C8: 1.337
C8-C9: 1.501
C8:C3: 1.407
C1-H10: 1.082
C1-H11: 1.080
C2-H12: 1.083
C4-H13: 1.081
C5-H14: 1.080
C6-H15: 1.082
C9-H16: 1.090
C9-H17: 1.091
C9-H18: 1.085

angle: value (degrees)
C1-C2-C3: 124.5
C2-C3-C4: 121.4
C2-C3-C8: 120.8
C4-C3-C8: 117.8
C3-C4-C5: 119.7
C4-C5-C6: 118.1
C5-C6-N7: 123.4
C6-N7-C8: 118.4
N7-C8-C9: 116.1
N7-C8-C3: 122.6
C9-C8-C3: 121.4